(ZnS)8 clusters (±0.5 kcal/mol), calculated

| isomer | shape | neighbours per atom | relative energy (kcal/mol) |
| --- | --- | --- | --- |
| A | compact | 3.0 | 0 |
| B | compact | 2.9 | 16 |
| C | compact | 2.9 | 17 |
| D | compact | 3.0 | 22 |
| E | compact | 3.0 | 28 |
| F | compact | 2.8 | 29 |
| G | compact | 2.8 | 30 |

Isomer A (Å):
16
Zn8S8
S       0.252      3.033      0.602
Zn     -0.227     -3.299     -0.660
S      -0.125      0.679      3.359
Zn      0.210     -1.554     -2.708
S      -2.614     -0.036      0.886
S       2.683      0.432      0.233
S      -0.386      0.630     -2.557
S      -1.827     -2.613     -2.092
Zn      1.915     -1.663      0.093
Zn     -1.888     -0.514     -1.174
Zn     -0.820     -1.037      2.008
S       0.413     -2.822      1.465
Zn     -1.288      1.684      1.547
Zn      0.888      1.421     -0.897
S       1.798     -2.896     -1.835
Zn      1.403      1.372      1.854

Neighbours:
S: 8 with 3 Zn
Zn: 8 with 3 S

Isomer B (Å):
16
Zn8S8
S       0.641     -0.511      3.028
S       1.256     -1.544     -2.907
Zn      0.873      0.585     -2.145
Zn     -0.629      1.848     -0.235
S      -3.025     -1.779     -2.570
Zn      1.252     -2.472      2.007
Zn      2.035      0.018      1.259
S      -0.438     -2.924      0.482
S       1.653      1.645     -0.234
S       3.116     -1.974      0.727
Zn     -0.933     -1.829     -2.908
S      -1.076      1.703     -2.504
Zn     -0.987     -0.862      1.410
Zn      1.408     -2.257     -0.753
S      -2.378      0.755      0.715
Zn     -2.497      0.097     -1.517

Neighbours:
S: 7 with 3 Zn, 1 with 2 Zn
Zn: 7 with 3 S, 1 with 2 S

Isomer C (Å):
S (2.56, -1.02, 0.80); Zn (1.35, 0.06, -0.61); S (-2.80, 2.97, 0.87); S (-3.36, -0.12, 2.61); S (-3.99, -0.13, -1.47); S (0.12, -2.05, 3.26); Zn (-1.96, 1.65, 2.57); Zn (-0.82, 2.19, 0.15); S (-1.21, -2.50, -0.05); Zn (-3.74, 0.86, 0.46); Zn (-1.88, -0.65, -1.24); Zn (-1.79, -1.60, 2.01); Zn (0.74, -2.42, 1.06); S (0.30, 1.93, 2.25); S (-0.21, 1.04, -1.72); Zn (1.06, -0.14, 2.49)

Neighbours:
S: 7 with 3 Zn, 1 with 2 Zn
Zn: 7 with 3 S, 1 with 2 S

Al2O3 clusters by size (errors not measured)

| units | shape | neighbours per atom | binding energy per unit, from single units (kJ/mol) |
| --- | --- | --- | --- |
| 2 | round | 2.4 | 488 |
| 3 | compact | 2.9 | 634 |